Calculated conformers of O[C@H]1CC[C@@H](S)C[C@@H]1O (isolated molecules, atoms numbered as in the SMILES, hydrogens last, ±0.1 kcal/mol):

| conformer | shape | relative energy (kcal/mol) |
| --- | --- | --- |
| 1 | H10-O1-C2-C3 -49°; C4-C5-S6-H17 -65°; C7-C8-O9-H21 -166°; O1 on C2 equatorial; S6 on C5 axial; O9 on C8 equatorial | 0.00 |
| 2 | H10-O1-C2-C3 -171°; C4-C5-S6-H17 58°; C7-C8-O9-H21 70°; O1 on C2 equatorial; S6 on C5 axial; O9 on C8 equatorial | 0.01 |
| 3 | H10-O1-C2-C3 65°; C4-C5-S6-H17 -65°; C7-C8-O9-H21 -172°; O1 on C2 equatorial; S6 on C5 axial; O9 on C8 equatorial | 0.10 |
| 4 | H10-O1-C2-C3 -49°; C4-C5-S6-H17 -178°; C7-C8-O9-H21 -166°; O1 on C2 equatorial; S6 on C5 axial; O9 on C8 equatorial | 0.13 |
| 5 | H10-O1-C2-C3 165°; C4-C5-S6-H17 60°; C7-C8-O9-H21 152°; O1 on C2 equatorial; S6 on C5 axial; O9 on C8 equatorial | 1.19 |